Distorted molecules: computed positions (Å) and forces (eV/Å, ±0.009); atoms in the order of the SMILES, hydrogens last

O=C[C@H](Cc1ccc([N+](=O)[O-])cc1)[C@H]1CO1:

Energy above the relaxed shape: 1.574 eV

{"atoms": ["O", "C", "C", "C", "C", "C", "C", "C", "N", "O", "O", "C", "C", "C", "C", "O", "H", "H", "H", "H", "H", "H", "H", "H", "H", "H", "H"],
 "positions": [[-3.865, -0.752, -1.806], [-3.231, 0.268, -1.699], [-1.867, 0.353, -1.048], [-1.417, -0.998, -0.492], [0.006, -0.952, -0.009], [1.058, -0.973, -0.927], [2.377, -0.88, -0.509], [2.63, -0.768, 0.851], [4.022, -0.665, 1.306], [4.898, -0.677, 0.454], [4.219, -0.573, 2.508], [1.615, -0.751, 1.793], [0.302, -0.843, 1.35], [-1.902, 1.428, 0.01], [-0.78, 2.341, 0.208], [-1.983, 3.173, -0.618], [-3.625, 1.227, -2.075], [-1.174, 0.697, -1.823], [-1.531, -1.749, -1.273], [-2.084, -1.292, 0.32], [0.842, -1.068, -1.984], [3.199, -0.897, -1.206], [1.859, -0.67, 2.84], [-0.504, -0.837, 2.071], [-2.556, 1.233, 0.854], [0.096, 2.234, -0.419], [-0.623, 2.795, 1.177]],
 "forces": [[0.037, -0.065, 0.036], [-0.158, 0.063, -0.118], [-0.184, 0.685, -0.22], [0.045, 0.015, 0.208], [0.023, 0.004, 0.012], [-0.021, -0.004, -0.028], [0.011, -0.003, 0.049], [-0.002, 0.011, -0.031], [0.023, -0.011, 0.004], [-0.018, 0.0, -0.004], [-0.011, 0.003, 0.006], [0.006, 0.004, -0.01], [-0.008, 0.005, -0.012], [0.719, 2.119, -0.631], [-2.239, 1.402, -1.477], [2.062, -4.624, 2.468], [0.062, -0.018, 0.02], [-0.008, -0.034, -0.019], [-0.029, 0.046, -0.042], [0.002, -0.013, -0.007], [0.005, 0.002, 0.005], [0.005, -0.001, -0.007], [0.003, 0.001, 0.007], [-0.007, -0.002, 0.017], [-0.22, 0.447, -0.179], [-0.053, 0.001, -0.002], [-0.045, -0.036, -0.048]]}

Bond to hydrogen, length, relaxed length, force on H away from its neighbour:
C2–H17 1.103 1.103 -0.045
C3–H18 1.095 1.095 -0.002
C4–H19 1.089 1.089 0.001
C4–H20 1.091 1.091 -0.003
C6–H21 1.083 1.083 -0.006
C7–H22 1.078 1.078 0.008
C12–H23 1.078 1.078 0.008
C13–H24 1.081 1.081 0.017
C14–H25 1.085 1.085 -0.087
C15–H26 1.083 1.083 -0.042
C15–H27 1.082 1.082 -0.065

N#Cc1cc(C2CC2)on1:

Energy above the relaxed shape: 0.477 eV

{"atoms": ["N", "C", "C", "C", "C", "C", "C", "C", "O", "N", "H", "H", "H", "H", "H", "H"],
 "positions": [[-4.578, 1.087, -0.804], [-3.442, 1.134, -0.591], [-2.094, 1.016, -0.386], [-1.138, 0.036, -0.497], [0.059, 0.568, -0.138], [1.417, 0.037, -0.015], [1.749, -0.846, 1.168], [1.65, -1.433, -0.205], [-0.107, 1.865, 0.197], [-1.434, 2.221, 0.062], [-1.361, -0.959, -0.831], [2.191, 0.715, -0.343], [2.725, -0.726, 1.609], [0.946, -1.051, 1.86], [0.794, -2.051, -0.425], [2.561, -1.723, -0.705]],
 "forces": [[-0.235, 0.195, 0.014], [-1.951, -0.649, -0.527], [4.039, 4.914, 2.087], [-0.129, -1.704, -0.505], [0.248, 0.425, 0.151], [-0.031, -0.016, -0.016], [-0.019, -0.02, -0.005], [0.044, -0.019, 0.0], [-0.824, -0.441, -0.265], [-1.418, -2.484, -0.939], [0.301, -0.188, -0.002], [-0.021, -0.011, -0.002], [0.01, -0.001, 0.004], [0.007, 0.0, 0.004], [-0.009, -0.001, -0.002], [-0.013, 0.0, 0.006]]}

Bond to hydrogen, length, relaxed length, force on H away from its neighbour:
C4–H11 1.073 1.073 0.112
C6–H12 1.080 1.080 -0.021
C7–H13 1.078 1.078 0.011
C7–H14 1.080 1.080 -0.003
C8–H15 1.078 1.078 0.008
C8–H16 1.079 1.079 -0.014

CO[C@H]1CCC=C1[N+](=O)[O-]:

Energy above the relaxed shape: 0.364 eV

{"atoms": ["C", "O", "C", "C", "C", "C", "C", "N", "O", "O", "H", "H", "H", "H", "H", "H", "H", "H", "H"],
 "positions": [[1.538, -0.004, -2.06], [0.598, -0.559, -1.221], [0.51, 0.217, 0.032], [-0.511, 1.353, -0.057], [-1.852, 0.808, 0.414], [-1.453, -0.45, 1.236], [-0.156, -0.705, 1.034], [0.535, -1.784, 1.602], [1.753, -1.871, 1.376], [-0.089, -2.627, 2.304], [1.508, -0.655, -3.002], [1.331, 1.02, -2.353], [2.533, -0.03, -1.608], [1.531, 0.495, 0.317], [-0.566, 1.748, -1.038], [-0.179, 2.153, 0.66], [-2.478, 0.462, -0.396], [-2.44, 1.501, 1.01], [-2.068, -0.988, 1.869]],
 "forces": [[0.726, -1.099, -2.079], [-0.936, 0.677, 1.997], [-0.342, -1.455, -0.634], [0.701, 0.603, 1.509], [0.151, -1.584, 0.986], [1.251, 2.133, -1.537], [-0.583, 1.105, -0.691], [0.991, -2.677, 1.355], [-1.022, 0.308, 0.121], [0.679, 1.532, -1.095], [0.319, 1.033, 1.258], [-0.239, 0.326, -0.031], [0.103, -0.091, -0.122], [-0.293, 0.113, -0.026], [0.09, 0.516, -0.9], [-0.302, -0.58, -0.77], [-0.197, 0.021, -0.358], [0.06, 0.106, 0.022], [-1.157, -0.987, 0.997]]}

Bond to hydrogen, length, relaxed length, force on H away from its neighbour:
C1–H11 1.145 1.086 -1.630
C1–H12 1.085 1.094 0.362
C1–H13 1.093 1.093 0.045
C3–H14 1.096 1.092 -0.251
C4–H15 1.059 1.088 1.022
C4–H16 1.124 1.090 -0.993
C5–H17 1.081 1.091 0.376
C5–H18 1.087 1.089 0.047
C6–H19 1.034 1.080 1.813

CC(C)(C)[C@H](N)C(=O)NCCC#N:

Energy above the relaxed shape: 0.765 eV

{"atoms": ["C", "C", "C", "C", "C", "N", "C", "O", "N", "C", "C", "C", "N", "H", "H", "H", "H", "H", "H", "H", "H", "H", "H", "H", "H", "H", "H", "H", "H", "H"],
 "positions": [[1.067, -2.47, 1.617], [0.974, -0.98, 1.26], [2.102, -0.577, 0.403], [0.938, -0.181, 2.557], [-0.384, -0.794, 0.473], [-0.511, -1.596, -0.678], [-0.573, 0.689, 0.093], [-0.964, 1.603, 0.818], [-0.256, 0.914, -1.25], [-0.535, 2.246, -1.772], [-2.023, 2.499, -1.949], [-2.615, 1.436, -2.793], [-3.088, 0.572, -3.368], [1.208, -3.111, 0.707], [1.922, -2.607, 2.278], [0.181, -2.81, 2.102], [2.111, 0.47, 0.187], [2.12, -1.081, -0.581], [3.106, -0.861, 0.883], [0.121, -0.492, 3.159], [0.855, 0.906, 2.343], [1.9, -0.328, 3.077], [-1.175, -0.922, 1.249], [-0.335, -2.567, -0.435], [-1.417, -1.568, -1.09], [-0.058, 0.207, -1.79], [-0.114, 3.037, -1.122], [0.027, 2.312, -2.744], [-2.17, 3.476, -2.516], [-2.487, 2.556, -0.997]],
 "forces": [[0.844, -0.064, -1.165], [-1.646, -0.886, -0.149], [2.797, -0.961, -0.608], [1.176, 1.057, -0.873], [-0.532, 2.08, 2.52], [0.902, -1.522, -0.572], [0.288, 0.252, -1.558], [0.377, -1.082, -0.42], [-1.902, 5.595, 5.23], [1.473, -0.094, -0.873], [0.28, 0.901, -2.4], [0.628, 1.685, 1.711], [-0.67, -1.406, -1.082], [0.1, 0.535, 0.768], [-0.017, -0.213, -0.043], [-0.684, -0.21, 0.548], [0.066, 0.774, 0.07], [-0.25, 0.052, 0.466], [-1.343, 0.537, -0.497], [-0.642, -0.187, 0.702], [-0.099, -0.699, 0.222], [-0.457, -0.061, -0.02], [0.245, -0.273, -0.367], [-0.021, 0.219, -0.214], [-0.695, 0.192, -0.171], [1.26, -4.475, -3.459], [-0.248, -0.643, -0.143], [-0.751, 0.045, 0.74], [0.129, -1.088, 0.887], [-0.606, -0.06, 0.75]]}

Bond to hydrogen, length, relaxed length, force on H away from its neighbour:
C1–H14 1.122 1.091 -0.916
C1–H15 1.089 1.091 -0.013
C1–H16 1.066 1.092 0.885
C3–H17 1.069 1.090 0.744
C3–H18 1.106 1.090 -0.442
C3–H19 1.149 1.090 -1.515
C4–H20 1.061 1.091 0.947
C4–H21 1.111 1.087 -0.719
C4–H22 1.103 1.091 -0.400
C5–H23 1.115 1.096 -0.398
N6–H24 1.016 1.009 -0.264
N6–H25 0.996 1.014 0.709
N9–H26 0.911 1.007 5.795
C10–H27 1.107 1.089 -0.638
C10–H28 1.125 1.087 -1.012
C11–H29 1.139 1.088 -1.391
C11–H30 1.061 1.089 0.935

COCC[C@H](O)[C@H](O)C(=O)OC:

Energy above the relaxed shape: 5.089 eV

{"atoms": ["C", "O", "C", "C", "C", "O", "C", "O", "C", "O", "O", "C", "H", "H", "H", "H", "H", "H", "H", "H", "H", "H", "H", "H", "H", "H"],
 "positions": [[-2.32, -1.297, 0.319], [-2.008, -0.249, -0.727], [-1.985, 1.007, -0.175], [-0.5, 1.351, 0.577], [0.519, 1.461, -0.518], [0.175, 2.518, -1.376], [0.998, 0.188, -1.19], [0.045, -0.125, -2.16], [1.362, -0.916, -0.305], [0.697, -1.875, -0.143], [2.408, -0.585, 0.545], [2.671, -1.705, 1.485], [-3.327, -1.005, 0.865], [-1.438, -1.133, 1.157], [-2.347, -2.135, -0.105], [-2.657, 1.174, 0.761], [-2.073, 1.818, -0.946], [-0.588, 2.183, 0.949], [-0.376, 0.627, 1.158], [1.335, 1.952, 0.214], [0.037, 2.057, -2.239], [2.017, 0.532, -1.835], [-0.603, -0.452, -1.771], [1.831, -1.829, 2.233], [3.472, -1.186, 2.152], [2.918, -2.602, 0.957]],
 "forces": [[1.063, 10.061, 5.402], [-1.624, -2.352, 1.433], [1.7, 2.811, 3.157], [-3.776, -4.031, -11.033], [2.997, 2.277, 4.34], [0.006, -1.4, -1.853], [2.677, 3.056, -3.691], [9.856, 4.011, -5.931], [1.208, 1.705, 2.413], [-0.904, -2.145, -0.217], [-0.894, -1.74, -0.596], [0.261, 3.313, 2.411], [1.889, -0.63, -1.305], [-2.302, -1.082, -2.066], [0.043, -6.784, -3.34], [0.219, -0.482, -2.041], [-0.406, -1.049, 0.673], [-0.994, 8.483, 4.238], [1.531, -5.745, 5.18], [-0.427, -1.375, -2.127], [-0.107, 0.803, 0.718], [-2.542, -1.017, 1.72], [-9.526, -4.658, 5.364], [0.541, -0.117, -1.365], [-0.8, -1.58, -1.449], [0.31, -0.333, -0.034]]}

Bond to hydrogen, length, relaxed length, force on H away from its neighbour:
C1–H13 1.182 1.093 -2.368
C1–H14 1.228 1.091 -3.209
C1–H15 0.940 1.086 7.557
C3–H16 1.164 1.094 -1.836
C3–H17 1.122 1.089 -1.188
C4–H18 0.916 1.091 9.526
C4–H19 0.937 1.094 7.857
C5–H20 1.201 1.090 -2.148
O6–H21 0.988 0.965 -0.987
C7–H22 1.254 1.090 -3.229
O8–H23 0.824 0.973 11.879
C12–H24 1.132 1.088 -1.291
C12–H25 1.164 1.083 -2.085
C12–H26 1.070 1.086 0.368

O=C=C(Cc1ccc(F)cc1)c1ccco1:

Energy above the relaxed shape: 0.396 eV

{"atoms": ["O", "C", "C", "C", "C", "C", "C", "C", "F", "C", "C", "C", "C", "C", "C", "O", "H", "H", "H", "H", "H", "H", "H", "H", "H"],
 "positions": [[3.358, 2.228, 0.976], [2.285, 1.894, 0.686], [1.055, 1.506, 0.392], [0.177, 0.93, 1.477], [-0.201, -0.518, 1.254], [0.728, -1.443, 0.779], [0.383, -2.778, 0.605], [-0.905, -3.173, 0.912], [-1.246, -4.462, 0.741], [-1.756, -2.252, 1.359], [-1.491, -0.955, 1.548], [0.556, 1.637, -0.963], [-0.615, 1.263, -1.544], [-0.518, 1.662, -2.918], [0.696, 2.24, -3.062], [1.371, 2.235, -1.874], [-0.734, 1.529, 1.544], [0.687, 1.03, 2.436], [1.727, -1.114, 0.527], [1.093, -3.502, 0.233], [-2.854, -2.636, 1.602], [-2.225, -0.246, 1.909], [-1.43, 0.749, -1.063], [-1.255, 1.53, -3.689], [1.214, 2.683, -3.891]],
 "forces": [[0.003, 0.006, 0.0], [-0.012, -0.003, 0.001], [0.001, 0.018, -0.013], [0.038, 0.007, -0.043], [0.208, 0.354, 0.016], [-0.033, 0.018, 0.007], [0.376, -0.19, -0.15], [2.285, -1.001, -0.891], [-0.221, 0.298, 0.131], [-6.445, -2.298, 1.429], [1.423, 2.176, 0.034], [0.037, -0.008, 0.026], [-0.03, -0.017, 0.013], [0.007, 0.012, -0.005], [-0.008, -0.013, 0.022], [-0.018, -0.005, -0.007], [0.002, -0.001, 0.001], [0.004, 0.002, 0.014], [0.0, -0.002, 0.004], [0.053, 0.025, -0.012], [2.376, 0.79, -0.531], [-0.069, -0.191, -0.017], [0.017, 0.014, -0.01], [-0.004, 0.0, -0.002], [0.011, 0.01, -0.018]]}

Bond to hydrogen, length, relaxed length, force on H away from its neighbour:
C4–H17 1.092 1.092 -0.002
C4–H18 1.091 1.091 0.014
C6–H19 1.082 1.082 -0.002
C7–H20 1.080 1.080 0.022
C10–H21 1.188 1.080 -2.559
C11–H22 1.082 1.082 -0.084
C13–H23 1.077 1.077 -0.024
C14–H24 1.075 1.075 0.004
C15–H25 1.073 1.073 0.023

CS(=O)(=O)c1cccc(/C=C/F)c1:

Energy above the relaxed shape: 5.070 eV

{"atoms": ["C", "S", "O", "O", "C", "C", "C", "C", "C", "C", "C", "F", "C", "H", "H", "H", "H", "H", "H", "H", "H", "H"],
 "positions": [[-1.779, 0.721, -2.572], [-1.993, 1.273, -0.951], [-3.215, 1.293, -0.474], [-1.209, 2.688, -1.005], [-0.847, 0.21, 0.033], [-1.542, -0.949, 0.369], [-0.705, -1.913, 1.294], [0.591, -1.503, 1.501], [1.179, -0.531, 0.914], [2.637, -0.192, 1.149], [3.185, 0.902, 0.987], [4.52, 1.086, 1.271], [0.508, 0.388, 0.068], [-2.3, 1.268, -3.201], [-2.273, -0.322, -2.643], [-0.693, 0.611, -2.823], [-2.577, -1.087, 0.391], [-1.143, -2.846, 1.704], [1.08, -2.435, 1.961], [3.264, -1.085, 1.485], [2.813, 1.731, 0.908], [0.812, 1.336, -0.166]],
 "forces": [[1.752, -5.747, 1.773], [15.744, 7.118, -2.759], [-10.722, -0.798, 3.71], [-2.81, -5.145, 0.223], [-3.618, -0.905, -2.411], [4.234, -2.659, 4.596], [-3.586, 2.958, -3.198], [-2.111, -8.683, 3.014], [4.773, 6.984, -3.218], [-2.598, -8.661, 1.135], [7.443, -2.052, 1.388], [-0.506, -0.463, -0.315], [-1.463, -2.049, 2.519], [-2.183, 3.163, -2.897], [0.902, 1.31, 0.171], [-1.113, 0.375, 0.366], [-1.396, 0.042, -0.589], [0.431, 0.908, -0.353], [0.415, 2.198, -0.024], [-0.756, 1.366, -0.518], [-4.268, 8.757, -1.584], [1.436, 1.984, -1.029]]}

Bond to hydrogen, length, relaxed length, force on H away from its neighbour:
C1–H14 0.983 1.089 4.771
C1–H15 1.156 1.086 -1.578
C1–H16 1.120 1.086 -1.198
C6–H17 1.044 1.081 1.365
C7–H18 1.109 1.081 -1.064
C8–H19 1.149 1.082 -1.616
C10–H20 1.142 1.082 -1.636
C11–H21 0.912 1.080 9.837
C13–H22 1.023 1.082 2.501

OCC/N=C\C=C/S:

Energy above the relaxed shape: 1.607 eV

{"atoms": ["O", "C", "C", "N", "C", "C", "C", "S", "H", "H", "H", "H", "H", "H", "H", "H", "H"],
 "positions": [[-1.683, 2.943, -0.45], [-1.791, 2.02, 0.568], [-1.189, 0.734, 0.257], [0.16, 0.987, -0.071], [0.99, 0.043, -0.227], [0.611, -1.481, -0.126], [1.484, -2.359, -0.244], [3.177, -2.157, -0.58], [-0.741, 2.914, -0.75], [-1.342, 2.524, 1.565], [-2.774, 2.007, 0.741], [-1.693, 0.292, -0.595], [-1.308, 0.065, 1.082], [1.924, 0.19, -0.413], [-0.358, -1.756, 0.12], [1.195, -3.482, -0.136], [3.473, -3.547, -0.676]],
 "forces": [[1.656, 0.608, -1.692], [2.703, 3.028, 2.6], [-0.329, -0.838, -0.41], [1.967, 0.406, -0.355], [-6.738, -3.749, 1.369], [-2.248, 7.325, 0.405], [3.636, -7.535, -0.454], [0.977, -1.678, -0.243], [-1.098, 0.094, 0.375], [-0.524, -1.424, -1.819], [-3.88, -0.737, 0.878], [-0.224, -0.113, -0.318], [0.038, -0.587, 0.684], [5.609, 1.395, -1.236], [-1.634, -0.234, 0.265], [0.486, 2.125, -0.181], [-0.395, 1.915, 0.133]]}

Bond to hydrogen, length, relaxed length, force on H away from its neighbour:
O1–H9 0.989 0.963 -1.162
C2–H10 1.204 1.095 -2.298
C2–H11 0.998 1.088 3.983
C3–H12 1.084 1.094 0.400
C3–H13 1.069 1.093 0.891
C5–H14 0.964 1.089 5.888
C6–H15 1.037 1.080 1.652
C7–H16 1.165 1.080 -2.186
S8–H17 1.424 1.334 -1.960